Reaction energies, calculated (gas phase, 298.15 K, ±0.6 kcal/mol)

reaction: type, heat of reaction (kcal/mol)
CC(CO)CC1CC1 + C (methane) → CCC1CC1 (ethylcyclopropane) + CCCO (1-propanol): exchange of groups with methane, 4.3
CC(CO)CC1CC1 + C (methane) → CC(C)CO + CC1CC1 (methylcyclopropane): exchange of groups with methane, 2.8